Enthalpies of isomers (calculated, isolated molecules, 298.15 K):

C13H23F2OP (±1.1 kJ/mol):

isomer: ΔH relative to the lowest isomer listed (kJ/mol)
CP(C)[C@]12CCCC[C@H]1[C@H](C(F)F)CCOC2: 0.0
CP(C)[C@]12CCCC[C@H]1[C@@H](C(F)F)CCOC2: 1.0
CP(C)[C@]12CCCC[C@@H]1[C@@H](C(F)F)CCOC2: 6.1
CP(C)[C@]12CCCC[C@@H]1[C@H](C(F)F)CCOC2: 15.9

C9H11NO2 (±2 kJ/mol):

N#C[C@H](CCO)Cc1ccco1: 0.0
C/N=C(\CC(C)=O)c1ccco1: 21.2

C11H18N4O2S (±1.2 kJ/mol):

O=S(=O)(N[C@H]1CCC[C@@H]2NCC[C@@H]21)c1cnc[nH]1: 0.0
O=S(=O)(N[C@H]1CCC[C@H]2NCC[C@H]21)c1cnc[nH]1: 1.3
O=S(=O)(N[C@H]1CCC[C@H]2NCC[C@@H]21)c1cnc[nH]1: 2.4
O=S(=O)(N[C@H]1CCC[C@@H]2NCC[C@H]21)c1cnc[nH]1: 7.8

C5H9NO3S (±0.8 kJ/mol):

CO[C@H]1CS[C@H]([N+](=O)[O-])C1: 0.0
CO[C@H]1CS[C@@H]([N+](=O)[O-])C1: 0.9

C11H14N2O3 (±1.1 kJ/mol):

Nc1ccc(/C=N/OC(=O)CCCO)cc1: 0.0
Nc1ccc(/C=N\OC(=O)CCCO)cc1: 6.8

C10H18N2O (±1 kJ/mol):

C1C[C@H]2NCN[C@H]3COCC[C@]23C1: 0.0
C1C[C@H]2NCN[C@H]3COCC[C@@]23C1: 0.3
C1C[C@H]2NCN[C@@H]3COCC[C@]23C1: 18.3
C1C[C@H]2NCN[C@@H]3COCC[C@@]23C1: 88.9